# Heats of reaction, computed (gas phase, 298.15 K, machine-learned potential, ±0.02 eV)

reaction	type	reaction enthalpy (eV)	ΔG (eV)
CCCOC(=O)CN + O = CCCO + NCC(=O)O	hydrolysis of the C(=O)-O bond	0.209	0.151
COC(=O)C(N)C(=O)OCC(C)(C)C + ClCl = COC(=O)C(N)(Cl)C(=O)OCC(C)(C)C + Cl	chlorination of a saturated carbon	-1.164	-1.121
CCC=CCC1CC1 + O = CCCC(O)CC1CC1	addition of water to the C=C bond	-0.478	0.028